# Reaction enthalpies from bond strengths (calculated, gas phase, 298.15 K, bond dissociation enthalpies in kJ/mol, ±2 kJ/mol)

CC(C)c1ccc(N)s1 + hydrogen chloride (Cl) → CC(Cl)c1ccc(N)s1 + methane (C)
Broken: C-C in CC(C)c1ccc(N)s1 303, Cl-H in hydrogen chloride (Cl) 431
Formed: C-Cl in CC(Cl)c1ccc(N)s1 285, C-H in methane (C) 438
ΔH = 734 - 723 = 11 kJ/mol

CCc1ccc(C)s1 + hydrogen chloride (Cl) → chloroethane (CCCl) + 2-methylthiophene (Cc1cccs1)
Broken: C-C in CCc1ccc(C)s1 448, Cl-H in hydrogen chloride (Cl) 431
Formed: C-Cl in chloroethane (CCCl) 354, C-H in 2-methylthiophene (Cc1cccs1) 492
ΔH = 879 - 846 = 33 kJ/mol

CCc1ccc(CN)s1 + hydrogen peroxide (OO) → NCc1ccc(CCO)s1 + water (O)
Broken: C-H in CCc1ccc(CN)s1 425, O-O in hydrogen peroxide (OO) 210
Formed: C-O in NCc1ccc(CCO)s1 401, H-O in water (O) 496
ΔH = 635 - 897 = -262 kJ/mol